Bond lengths and angles, calculated (gas phase, atoms numbered as in the SMILES, hydrogens last)

COc1ccc(CC(OC)(OC)C2CCC2)cc1

| bond | length (Å) |
| --- | --- |
| C1-O2 | 1.413 |
| O2-C3 | 1.361 |
| C3:C4 | 1.397 |
| C4:C5 | 1.383 |
| C5:C6 | 1.401 |
| C6-C7 | 1.506 |
| C7-C8 | 1.534 |
| C8-O9 | 1.412 |
| O9-C10 | 1.417 |
| C8-O11 | 1.413 |
| O11-C12 | 1.416 |
| C8-C13 | 1.522 |
| C13-C14 | 1.550 |
| C14-C15 | 1.542 |
| C15-C16 | 1.543 |
| C6:C17 | 1.388 |
| C17:C18 | 1.396 |
| C18:C3 | 1.389 |
| C16-C13 | 1.547 |

| angle | value (degrees) |
| --- | --- |
| C1-O2-C3 | 116.7 |
| O2-C3-C4 | 115.9 |
| O2-C3-C18 | 124.5 |
| C4-C3-C18 | 119.6 |
| C3-C4-C5 | 120.3 |
| C4-C5-C6 | 121.1 |
| C5-C6-C7 | 121.5 |
| C5-C6-C17 | 117.7 |
| C7-C6-C17 | 120.7 |
| C6-C7-C8 | 114.8 |
| C7-C8-O9 | 104.8 |
| C7-C8-O11 | 111.2 |
| C7-C8-C13 | 111.4 |
| O9-C8-O11 | 110.4 |

C[C@@]1(C(=O)O)CCCC[C@H]1N

| bond | length (Å) |
| --- | --- |
| C1-C2 | 1.536 |
| C2-C3 | 1.540 |
| C3=O4 | 1.203 |
| C3-O5 | 1.337 |
| C2-C6 | 1.535 |
| C6-C7 | 1.523 |
| C7-C8 | 1.522 |
| C8-C9 | 1.523 |
| C9-C10 | 1.527 |
| C10-N11 | 1.474 |
| C10-C2 | 1.547 |

| angle | value (degrees) |
| --- | --- |
| C1-C2-C3 | 106.1 |
| C1-C2-C6 | 110.8 |
| C1-C2-C10 | 111.7 |
| C3-C2-C6 | 107.5 |
| C3-C2-C10 | 111.6 |
| C6-C2-C10 | 109.1 |
| C2-C3-O4 | 122.3 |
| C2-C3-O5 | 116.5 |
| O4-C3-O5 | 121.1 |
| C2-C6-C7 | 113.4 |
| C6-C7-C8 | 110.6 |
| C7-C8-C9 | 110.3 |
| C8-C9-C10 | 112.4 |
| C9-C10-N11 | 112.3 |